Geometry (calculated, gas phase, Å, at the energy minimum)

24
C9H10F2O3
F -0.662 -2.685 -3.659
O -0.524 -0.368 -0.385
C -0.349 -2.126 -2.465
H -1.389 2.999 2.526
F 0.774 -2.775 -2.011
H -0.133 1.869 4.334
C 0.413 0.021 -1.383
H -0.967 -0.173 -2.992
C -0.907 2.050 2.340
H 1.036 1.771 -0.984
C -1.003 1.467 1.081
C -0.384 0.245 0.848
O 1.706 -0.319 -1.002
H 1.770 -1.278 -0.976
H -1.148 -2.336 -1.760
H 0.951 -0.313 3.901
C 0.407 0.188 3.113
C -0.202 1.415 3.356
H 0.712 -0.549 -3.416
O 0.410 1.380 -1.602
C -0.057 -0.664 -2.655
H -1.555 1.938 0.281
H 0.782 -1.355 1.652
C 0.320 -0.401 1.857

Structure: OC(O)(CC(F)F)Oc1ccccc1

21
C6H9F3O3
O -2.170 0.442 -1.187
C -1.045 0.400 -0.414
C 2.223 -0.405 -0.448
H -1.010 -1.715 -0.385
F -2.398 1.179 2.736
C 2.053 -1.897 -0.407
H 0.582 1.394 -0.277
H 1.875 -2.402 -1.344
H -2.522 1.337 -1.155
F -0.691 2.233 1.977
H -0.135 -0.971 -1.724
C 0.961 -1.017 0.118
H 2.641 -2.452 0.306
C -0.326 -0.911 -0.652
H 2.928 0.042 0.236
H 0.856 -0.982 1.194
O -0.285 1.522 -0.677
O -1.404 0.359 1.005
C -1.747 1.493 1.625
H 2.159 0.070 -1.417
F -2.545 2.281 0.890

Structure: OC(O)(CC1CC1)OC(F)(F)F